**Computed reaction energies (isolated molecules, 298.15 K, machine-learned potential, ±0.6 kcal/mol)**

| reaction | reaction enthalpy (kcal/mol) | Gibbs energy of reaction (kcal/mol) |
| --- | --- | --- |
| COC(C)(O)C1CCC1 + [H][H] = CCC(C)C(C)(O)OC | -33.0 | -25.6 |
| COC(C)(O)C1CCC1 = COC(C)=C1CCC1 + O | 19.4 | 6.7 |
| N#CC1CCC(CO)C1 + C = C#N + CC1CCC(CO)C1 | 10.6 | 10.1 |
| N#CC1CCC(CO)C1 + ClCl = N#CC1CC(Cl)C(CO)C1 + Cl | -30.7 | -29.9 |
| CSCC=CC(N)=O + Br = CSCC(Br)CC(N)=O | -16.8 | -4.8 |
| CSCC=CC(N)=O + BrBr = CSCC(Br)C(Br)C(N)=O | -26.8 | -14.4 |